# Computed tautomeric equilibria (isolated molecules, 298.15 K, ±2 kJ/mol)

| tautomer A | tautomer B | ΔH (A to B) (kJ/mol) | ΔG (A to B) (kJ/mol) | B at equilibrium (%) |
| --- | --- | --- | --- | --- |
| CC(=O)Nc1ccccc1C(=O)O | C=C(O)N=C1C=CC=CC1C(=O)O | 231.8 | 233.1 | <1 |
| CC(=O)Nc1ccccc1C(=O)O | CC(O)=Nc1ccccc1C(=O)O | 58.4 | 61.1 | <1 |
| CC(=O)Nc1ccccc1C(=O)O | C=C(O)N=C1CC=CC=C1C(=O)O | 214.6 | 217.1 | <1 |
| CC(=O)Nc1ccccc1C(C)(C)C | C=C(O)Nc1ccccc1C(C)(C)C | 94.0 | 97.3 | <1 |
| CC(=O)Nc1ccccc1C(C)(C)C | CC(O)=Nc1ccccc1C(C)(C)C | 27.1 | 29.6 | <1 |
| CC(=O)Nc1ccccc1C(C)=O | CC(=O)N=C1C=CCC=C1C(C)=O | 150.5 | 145.7 | <1 |
| CC(=O)Nc1ccccc1C(C)=O | C=C(O)C1=CCC=CC1=NC(C)=O | 188.6 | 188.3 | <1 |
| CC(=O)Nc1ccccc1C(C)=O | C=C(O)c1ccccc1NC(C)=O | 66.2 | 66.2 | <1 |
| CC(=O)Nc1ccccc1C(F)(F)F | C=C(O)Nc1ccccc1C(F)(F)F | 89.5 | 92.0 | <1 |
| CC(=O)Nc1ccccc1C(F)(F)F | CC(O)=Nc1ccccc1C(F)(F)F | 28.5 | 30.1 | <1 |
| CC(=O)Nc1ccccc1C1CC1 | CC(O)=Nc1ccccc1C1CC1 | 43.5 | 44.7 | <1 |
| CC(=O)Nc1ccccc1C1CC1 | C=C(O)Nc1ccccc1C1CC1 | 101.0 | 103.2 | <1 |
| CC(=O)Nc1ccccc1CN | CC(O)=Nc1ccccc1CN | 44.5 | 48.6 | <1 |
| CC(=O)Nc1ccccc1CN | C=C(O)Nc1ccccc1CN | 102.5 | 105.1 | <1 |
| CC(=O)Nc1ccccc1Cc1ccccc1 | CC(O)=Nc1ccccc1Cc1ccccc1 | 38.5 | 41.2 | <1 |
| CC(=O)Nc1ccccc1Cc1ccccc1 | C=C(O)Nc1ccccc1Cc1ccccc1 | 100.6 | 103.9 | <1 |
| CC(=O)Nc1ccccc1F | CC(O)=Nc1ccccc1F | 44.2 | 47.5 | <1 |
| CC(=O)Nc1ccccc1F | C=C(O)Nc1ccccc1F | 103.3 | 106.0 | <1 |
| CC(=O)Nc1ccccc1N(C)C | CC(O)=Nc1ccccc1N(C)C | 37.9 | 44.0 | <1 |
| CC(=O)Nc1ccccc1N(C)C | C=C(O)Nc1ccccc1N(C)C | 98.7 | 105.3 | <1 |
| CC(=O)Nc1ccccc1OC(C)=O | C=C(O)Nc1ccccc1OC(C)=O | 98.7 | 102.4 | <1 |
| CC(=O)Nc1ccccc1OC(C)=O | C=C(O)Oc1ccccc1NC(C)=O | 90.0 | 97.1 | <1 |
| CC(=O)Nc1ccccc1OC(C)=O | C=C(O)Oc1ccccc1N=C(C)O | 140.3 | 148.1 | <1 |
| CC(=O)Nc1ccccc1OC(C)=O | C=C(O)Nc1ccccc1OC(=C)O | 200.1 | 205.3 | <1 |
| CC(=O)Nc1ccccc1S(C)(=O)=O | C=C(O)Nc1ccccc1S(C)(=O)=O | 101.4 | 103.8 | <1 |
| CC(=O)Nc1ccccc1S(C)(=O)=O | CC(O)=Nc1ccccc1S(C)(=O)=O | 43.6 | 44.4 | <1 |
| CC(=O)Nc1ccccc1[N+](=O)[O-] | C=C(O)Nc1ccccc1[N+](=O)[O-] | 101.4 | 104.2 | <1 |
| CC(=O)Nc1ccccc1[N+](=O)[O-] | CC(O)=Nc1ccccc1[N+](=O)[O-] | 51.4 | 52.0 | <1 |